# Calculated geometry and vibrations (gas phase, Å, at the energy minimum)

## CC(C)[C@@H]([C@@H](C)Cl)[P@](CN)c1onc(C(N)=O)c1S(N)(=O)=O, C11H20ClN4O4PS

42
CC(C)[C@@H]([C@@H](C)Cl)[P@](CN)c1onc(C(N)=O)c1S(N)(=O)=O
N 1.6160 1.7958 -2.2619
H 2.1748 0.5144 0.5905
H 1.5679 -2.9555 -0.0490
C 1.8506 0.5897 1.6268
H 1.8687 -1.6933 -2.6750
H -2.5346 -2.3304 0.5228
C -1.0204 -2.0772 2.0671
H 0.6440 -3.4823 2.2547
O -2.4975 0.7244 -0.0716
H 1.1789 1.4425 1.7249
H -0.7953 -0.0242 1.5078
C 0.5249 2.4272 -1.9164
H 2.7293 0.7688 2.2416
H -0.4015 -3.7707 0.8511
H 2.3854 -1.4414 -0.3850
N 1.4499 4.4484 -2.7885
C 1.1563 -0.6812 2.0797
P -0.1017 -1.2659 -0.4290
H -0.9511 -4.1927 2.4635
H -1.0376 -1.8513 3.1330
H -2.5812 3.4725 -1.9407
H -2.9374 -1.1168 1.7289
H 1.0116 -3.0526 -2.4084
H -3.7284 2.2174 -1.6669
N 1.7867 -2.4980 -2.0687
C -0.3604 1.5763 -1.1983
Cl 0.9535 -0.5389 3.8769
C -0.3859 -3.4533 1.8969
H 2.3013 3.9273 -2.8932
C -0.2011 -0.9368 1.4190
O -1.6508 2.9823 0.4904
S -1.9001 1.9605 -0.4698
C 0.3390 3.8559 -2.3159
O -0.7411 4.4090 -2.2100
C -2.4661 -2.0870 1.5830
O 1.4870 0.5133 -1.7576
C 1.5579 -2.0769 -0.6942
H 1.8149 -1.5388 1.9628
H -3.0314 -2.8355 2.1387
C 0.3030 0.3838 -1.1082
H 1.3836 5.3940 -3.1169
N -2.7616 2.4973 -1.7348

Harmonic vibrations (cm^-1): 24, 32, 41, 54, 68, 79, 96, 102, 108, 122, 139, 147, 174, 184, 194, 210, 214, 232, 246, 248, 266, 275, 283, 290, 310, 314, 317, 334, 348, 373, 391, 408, 420, 428, 439, 467, 500, 530, 538, 569, 576, 587, 648, 650, 665, 674, 700, 708, 748, 800, 816, 842, 876, 913, 916, 932, 968, 976, 983, 997, 1042, 1076, 1091, 1102, 1105, 1113, 1116, 1123, 1137, 1162, 1183, 1204, 1213, 1217, 1269, 1297, 1303, 1335, 1361, 1371, 1382, 1389, 1402, 1409, 1422, 1427, 1468, 1473, 1491, 1498, 1500, 1502, 1508, 1513, 1516, 1551, 1567, 1627, 1664, 1767, 3019, 3038, 3049, 3063, 3064, 3072, 3094, 3102, 3110, 3113, 3120, 3129, 3134, 3141, 3507, 3508, 3596, 3596, 3650, 3738
Zero-point energy: 868.7 kJ/mol
Entropy at 298.15 K (vibrations below 60 cm^-1 counted as 60): 698.4 J/(mol K)
Rotational constants (GHz): 0.331, 0.162, 0.148

## CC(C)[C@@H]([C@H](C)Cl)[P@@](CN)c1onc(C(N)=O)c1S(N)(=O)=O, C11H20ClN4O4PS

42
CC(C)[C@@H]([C@H](C)Cl)[P@@](CN)c1onc(C(N)=O)c1S(N)(=O)=O
C 0.9778 -0.6356 -0.6170
N 1.0523 -2.8255 -1.1141
O -0.5531 -2.4248 -4.2174
C 0.3814 -2.2081 -2.0507
C -0.4929 2.5585 1.5724
H -1.1399 1.0416 3.8214
H -0.5852 4.6041 0.9163
C 2.2971 -0.0694 1.7616
H 0.1927 1.2285 -4.6012
H -2.7279 -0.1646 0.6184
H -0.2572 -0.4286 -4.7258
H 3.5833 -1.1909 0.6316
H 1.7465 -0.9362 2.1212
C -0.1550 -2.9833 -3.2104
H 0.2452 -4.7195 -2.2060
C 0.3109 -0.8102 -1.7994
H -2.9524 0.9505 1.9685
H -1.3970 2.6267 2.1747
H 4.1627 0.2897 0.9978
H 0.3983 3.5524 -0.1178
S -0.5518 0.4133 -2.6984
H -0.9138 1.1492 0.0951
O -0.1839 1.6853 -2.1599
C -0.5074 3.6098 0.4828
N -0.1519 -4.3167 -3.0352
H -2.9629 -0.7849 2.2575
H -1.3587 3.4354 -0.1750
C -2.4951 0.0049 1.6699
H 0.3657 0.1601 3.6264
O -1.9191 0.0113 -2.7098
P 1.3879 0.8315 0.4071
N 0.1332 0.3203 -4.1659
O 1.4222 -1.8493 -0.2068
H -1.1384 -0.7147 3.9153
N 3.6315 -0.4915 1.3597
C -0.9851 0.0297 1.9055
Cl 0.8374 2.9687 2.7330
H -0.4428 -4.8988 -3.7985
C -0.6971 0.1386 3.4001
C -0.3499 1.1338 1.0325
H -0.5878 -0.9281 1.5550
H 2.3803 0.6370 2.5855

Harmonic vibrations (cm^-1): 23, 31, 41, 58, 81, 85, 96, 97, 111, 126, 136, 139, 152, 180, 183, 207, 212, 234, 239, 257, 264, 271, 283, 292, 297, 309, 320, 325, 342, 363, 373, 411, 418, 436, 465, 490, 513, 532, 573, 578, 586, 594, 624, 650, 657, 682, 700, 708, 767, 800, 829, 846, 867, 913, 920, 935, 968, 973, 997, 1002, 1014, 1083, 1095, 1104, 1112, 1115, 1122, 1123, 1133, 1162, 1169, 1206, 1209, 1234, 1277, 1292, 1313, 1336, 1350, 1364, 1382, 1388, 1399, 1410, 1422, 1431, 1467, 1477, 1488, 1492, 1499, 1501, 1502, 1514, 1515, 1551, 1565, 1627, 1661, 1767, 3016, 3025, 3042, 3045, 3047, 3072, 3088, 3098, 3109, 3112, 3128, 3131, 3143, 3143, 3503, 3509, 3596, 3599, 3647, 3738
Zero-point energy: 868.6 kJ/mol
Entropy at 298.15 K (vibrations below 60 cm^-1 counted as 60): 698.4 J/(mol K)
Rotational constants (GHz): 0.363, 0.161, 0.142

## CC(C)[C@@](C(N)=O)(N(C)[C@@]12CC[C@@H]1CSC2)S(N)(=O)=O, C12H23N3O3S2

43
CC(C)[C@@](C(N)=O)(N(C)[C@@]12CC[C@@H]1CSC2)S(N)(=O)=O
H 1.4633 -2.7295 -3.2008
C -0.4664 -1.3973 -0.6650
O -2.0100 2.0341 -0.4165
H 3.3397 -0.4485 -0.1036
C 1.1606 0.7655 2.7931
H -1.2802 -0.3955 2.3652
H -1.4350 2.7804 1.6788
N 2.3695 -0.3705 0.1407
H 2.2376 -2.3765 -1.6471
H -0.4464 2.9742 3.1224
H 0.9236 -0.3672 -2.1407
C 1.2800 -2.5042 -2.1510
H -2.3068 0.1673 1.0326
H 1.8926 -1.1026 0.6337
C -0.9264 -1.3552 -2.8100
N 0.0010 3.4416 -0.5505
H 0.6445 -0.1708 3.0003
H -2.2802 -0.3520 -1.3814
S -0.6381 1.9556 -0.8290
H 1.0826 2.4385 1.4819
O 2.2447 1.7201 -0.7075
H 0.8892 3.5395 -1.0272
H -1.0664 -0.5107 -3.4764
H -1.9422 -1.5458 1.2285
C -1.5337 -0.5441 1.3208
H 0.4980 -2.7659 0.7117
H 2.1797 0.5326 2.4969
H -1.1456 -3.2621 0.3037
H 1.2072 1.3331 3.7219
O -0.3608 1.5072 -2.1584
S 0.3698 -3.8876 -1.4160
H -0.6796 4.1515 -0.7899
C 1.7206 0.7706 -0.1497
H -2.4624 -2.1191 -1.3659
H -1.4274 1.5358 2.9204
C -1.7615 -1.2980 -1.5162
N -0.3334 -0.4562 0.4797
H -1.0364 -2.2901 -3.3553
C 0.4274 1.6098 1.7476
C 0.2713 0.8476 0.3750
C 0.3810 -1.2927 -1.9902
C -0.2361 -2.8161 -0.0952
C -0.8087 2.2535 2.3890

Harmonic vibrations (cm^-1): 54, 82, 89, 99, 110, 126, 151, 157, 170, 175, 191, 205, 214, 224, 227, 234, 240, 253, 289, 293, 303, 305, 331, 352, 359, 375, 398, 422, 445, 460, 484, 505, 533, 550, 571, 572, 623, 632, 686, 695, 730, 739, 751, 804, 819, 852, 871, 886, 895, 904, 932, 954, 969, 981, 982, 997, 1024, 1051, 1059, 1078, 1095, 1097, 1112, 1134, 1151, 1158, 1162, 1194, 1202, 1204, 1214, 1226, 1235, 1246, 1256, 1275, 1284, 1296, 1313, 1330, 1351, 1369, 1378, 1411, 1413, 1435, 1468, 1472, 1476, 1482, 1496, 1496, 1499, 1507, 1515, 1527, 1542, 1551, 1590, 1751, 3031, 3050, 3057, 3057, 3059, 3062, 3081, 3083, 3107, 3114, 3121, 3130, 3133, 3140, 3142, 3153, 3160, 3162, 3182, 3498, 3590, 3621, 3735
Zero-point energy: 950.1 kJ/mol
Entropy at 298.15 K (vibrations below 60 cm^-1 counted as 60): 614.2 J/(mol K)
Rotational constants (GHz): 0.497, 0.254, 0.238